Distorted molecules, computed positions (Å), displacements from the relaxed shape (Å), forces (eV/Å, ±0.009) and work on the way back, half of force times distance (eV). Atoms in the order of the SMILES, hydrogens last

## C=CCC[C@@H](Cl)CC=O

20
positions, displacements, forces, work
C -2.528 -2.055 1.525 0.077 -0.019 0.078 0.871 -3.436 3.350 -0.197
C -1.355 -2.032 1.006 0.052 -0.114 0.130 -2.662 5.382 -5.599 0.740
C -1.273 -0.955 -0.220 -0.182 0.012 0.015 13.895 -7.291 2.367 1.290
C 0.059 0.021 0.126 0.096 -0.033 -0.059 -5.279 -0.513 2.718 0.325
C 0.441 0.930 -0.907 0.046 -0.051 0.027 -0.250 3.251 -0.201 0.091
Cl -1.027 2.094 -1.494 -0.038 0.079 -0.052 1.245 -1.132 0.844 0.090
C 1.569 1.864 -0.399 0.029 -0.027 0.136 1.885 -5.566 -12.921 0.776
C 2.833 1.094 -0.359 -0.027 -0.083 0.063 3.494 -2.344 -3.163 0.050
O 3.011 -0.113 -0.888 -0.026 -0.129 -0.183 -0.982 6.020 3.142 0.663
H -3.147 -1.381 1.163 0.295 0.055 0.050 -3.628 2.431 -1.238 0.499
H -2.715 -2.721 2.360 0.065 0.011 0.106 -0.525 0.304 0.032 0.014
H -0.536 -2.454 1.318 0.051 0.078 0.082 4.302 -2.551 1.310 -0.064
H -0.672 -1.554 -1.271 0.039 -0.030 -0.175 -2.119 1.308 2.868 0.312
H -1.957 -0.470 -0.593 0.043 -0.015 -0.042 -7.674 4.701 -2.964 0.138
H 0.837 -0.590 0.513 -0.019 -0.117 -0.018 0.850 -0.530 -0.178 -0.025
H -0.277 0.670 0.995 0.135 0.016 -0.022 0.322 -0.769 -0.584 -0.022
H 0.621 0.430 -1.795 -0.047 0.023 0.022 0.812 -0.570 -1.786 0.045
H 1.330 2.372 0.280 0.001 -0.017 -0.135 -3.390 6.457 11.004 0.799
H 1.639 2.848 -1.156 -0.037 0.157 0.112 0.543 -2.743 1.041 0.167
H 3.770 1.862 -0.154 0.070 0.060 -0.084 -1.712 -2.409 -0.043 0.130

Sum of the work: 5.823 eV. Energy above the relaxed shape: 5.845 eV

## C=C[C@@H](S/C=C\CC(=O)O)[Si](C)(C)C

32
positions, displacements, forces, work
C 0.140 -1.698 -2.707 0.055 -0.001 -0.064 0.897 4.714 2.562 0.060
C -0.060 -2.035 -1.430 0.143 -0.008 -0.047 -0.316 6.205 -0.527 0.035
C -0.339 -1.035 -0.194 -0.008 0.061 0.020 0.789 -6.631 -0.956 0.215
S 0.282 0.441 -0.467 -0.111 -0.102 -0.011 4.922 3.490 0.417 0.453
C 2.180 -0.050 -0.381 0.083 -0.184 0.107 -0.619 9.102 2.559 0.726
C 3.121 1.074 -0.097 0.050 0.088 0.059 -6.620 -4.678 -0.979 0.400
C 2.652 2.526 0.394 -0.179 0.149 0.065 -2.442 -6.769 -5.009 0.449
C 3.700 2.824 1.181 -0.204 -0.035 -0.086 11.665 1.482 7.048 1.519
O 4.957 2.321 1.623 0.024 0.028 0.101 -6.581 0.642 -3.266 0.235
O 3.567 4.002 1.687 -0.011 -0.052 -0.117 1.731 3.351 2.930 0.268
Si -2.032 -0.740 0.317 0.129 0.119 0.046 -4.953 -5.425 -5.639 0.772
C -2.917 0.160 -1.027 0.071 -0.027 0.002 -5.377 -5.324 -0.261 0.119
C -3.232 -2.437 0.207 -0.283 0.112 -0.145 5.710 1.295 6.335 1.195
C -2.195 -0.129 1.840 0.035 -0.093 -0.101 4.855 4.239 1.833 0.205
H 0.388 -0.437 -2.753 0.088 0.238 0.171 -0.677 -3.837 -0.869 0.561
H 0.014 -2.456 -3.415 -0.103 -0.002 -0.002 0.302 -0.398 -1.511 0.014
H -0.427 -2.894 -1.227 -0.025 0.173 -0.079 -1.899 -6.148 1.417 0.564
H 0.019 -1.742 0.619 -0.134 -0.198 -0.041 0.252 1.493 -0.027 0.164
H 2.271 -0.823 -1.008 -0.053 0.039 -0.162 1.115 -3.128 -1.840 -0.058
H 4.034 0.723 -0.432 -0.066 0.059 -0.193 2.430 0.563 0.000 0.064
H 1.664 2.343 0.986 -0.201 -0.118 0.156 1.505 1.033 -1.629 0.339
H 2.787 2.959 -0.666 -0.010 -0.135 -0.167 -1.182 0.558 1.956 0.195
H 4.447 4.190 2.297 0.132 -0.111 -0.080 -2.994 -1.061 -2.290 0.047
H -2.838 -0.294 -2.044 0.036 -0.033 -0.027 0.091 0.630 0.930 0.021
H -4.104 0.361 -0.767 -0.048 0.077 0.056 2.838 -1.010 -0.561 0.123
H -2.570 1.026 -0.906 -0.009 -0.163 0.158 2.904 7.549 -0.419 0.661
H -2.998 -2.910 -0.653 -0.036 0.121 -0.027 -0.490 -1.826 -2.771 0.064
H -4.090 -2.422 0.839 -0.109 0.046 0.143 -1.014 -0.076 -0.595 -0.011
H -2.406 -3.149 1.133 0.015 0.055 0.087 -2.105 1.493 -2.480 0.083
H -1.859 -0.681 2.626 -0.109 -0.029 -0.077 2.157 -1.974 1.831 0.159
H -1.674 0.880 1.901 0.052 -0.050 -0.024 -0.133 -1.094 0.032 -0.024
H -3.014 0.078 2.281 0.251 -0.049 0.032 -6.763 1.539 1.778 0.858

Sum of the work: 10.475 eV. Energy above the relaxed shape: 11.419 eV